Computed bond strengths of N#CCC(=O)C(=O)CCCl (isolated molecules, 298.15 K, machine-learned potential, ±2 kJ/mol):

bond: radicals formed, bond dissociation enthalpy (kJ/mol)
C-C: [CH2]C#N + O=[C]C(=O)CCCl, 308.4
C-C: N#CC[C]=O + O=[C]CCCl, 312.4
C-C: [CH2]C(=O)C(=O)CC#N + [CH2]Cl, 336.2
C-Cl: [CH2]CC(=O)C(=O)CC#N + [Cl] (chlorine atom), 348.4
C-C: N#CCC(=O)[C]=O + [CH2]CCl, 348.8
C-H: N#C[CH]C(=O)C(=O)CCCl + [H] (hydrogen atom), 373.2
C-H: N#CCC(=O)C(=O)[CH]CCl + [H] (hydrogen atom), 382.7
C-H: N#CCC(=O)C(=O)C[CH]Cl + [H] (hydrogen atom), 407.9
C-C: [C]#N + [CH2]C(=O)C(=O)CCCl, 457.7